**Bond dissociation enthalpies of COC(=O)c1ccc(C=O)cc1, calculated (gas phase, 298.15 K, ±2 kJ/mol)**

bond: radicals formed | bond dissociation enthalpy (kJ/mol)
- C-H: COC(=O)c1[c]cc(C=O)cc1 + hydrogen atom ([H]) | 476
- C-H: COC(=O)c1c[c]c(C=O)cc1 + hydrogen atom ([H]) | 475
- C-C: CO[C]=O + O=Cc1cc[c]cc1 | 448
- C-O: methoxy radical (C[O]) + O=[C]c1ccc(C=O)cc1 | 424
- C-H: [CH2]OC(=O)c1ccc(C=O)cc1 + hydrogen atom ([H]) | 416
- C-C: COC(=O)c1cc[c]cc1 + formyl radical ([CH]=O) | 412
- C-H: COC(=O)c1ccc([C]=O)cc1 + hydrogen atom ([H]) | 381
- C-O: methyl radical ([CH3]) + [O]C(=O)c1ccc(C=O)cc1 | 370